# Calculated reaction enthalpies from bond strengths (isolated molecules, 298.15 K, bond dissociation enthalpies in kcal/mol, ±0.5 kcal/mol)

O=CNc1nnc(Br)[nH]1 + chloromethane, CCl -> CNC=O + Clc1nnc(Br)[nH]1
Broken: N-C in O=CNc1nnc(Br)[nH]1 122.3, C-Cl in chloromethane, CCl 83.6
Formed: N-C in CNC=O 96.0, C-Cl in Clc1nnc(Br)[nH]1 98.9
ΔH = 205.9 - 194.9 = 11.0 kcal/mol

O=COC1CCCC1 + chlorine, ClCl -> hydrogen chloride, Cl + O=COC1CCCC1Cl
Broken: H-C in O=COC1CCCC1 96.8, Cl-Cl in chlorine, ClCl 57.8
Formed: H-Cl in hydrogen chloride, Cl 103.0, C-Cl in O=COC1CCCC1Cl 82.2
ΔH = 154.6 - 185.2 = -30.6 kcal/mol

O=COc1ccon1 + hydrogen sulfide, S -> Sc1ccon1 + formic acid, O=CO
Broken: C-O in O=COc1ccon1 104.6, S-H in hydrogen sulfide, S 90.9
Formed: C-S in Sc1ccon1 92.0, O-H in formic acid, O=CO 112.0
ΔH = 195.5 - 204.0 = -8.5 kcal/mol